Calculated reaction enthalpies from bond strengths (gas phase, 298.15 K, bond dissociation enthalpies in kJ/mol, ±3 kJ/mol):

O=[N+]([O-])c1ccc(C(Br)CCS)cc1 + N -> NCCS + O=[N+]([O-])c1ccc(CBr)cc1
Broken: C-C in O=[N+]([O-])c1ccc(C(Br)CCS)cc1 323.1, N-H in N 448.6
Formed: C-N in NCCS 358.2, C-H in O=[N+]([O-])c1ccc(CBr)cc1 365.1
ΔH = 771.7 - 723.3 = 48.4 kJ/mol